## Computed reaction enthalpies from bond strengths (gas phase, 298.15 K, bond dissociation enthalpies in kJ/mol, from a machine-learned potential, ±2 kJ/mol)

CC(C)(C)c1cccnc1O + methane (C) → COc1ncccc1C(C)(C)C + hydrogen ([H][H])
Broken: O-H in CC(C)(C)c1cccnc1O 397.1, C-H in methane (C) 438.0
Formed: O-C in COc1ncccc1C(C)(C)C 297.7, H-H in hydrogen ([H][H]) 435.4
ΔH = 835.1 - 733.1 = 102.0 kJ/mol

CC(C)c1cc(CF)[nH]n1 + chlorine (ClCl) → CC(C)c1n[nH]c(CF)c1Cl + hydrogen chloride (Cl)
Broken: C-H in CC(C)c1cc(CF)[nH]n1 502.5, Cl-Cl in chlorine (ClCl) 242.0
Formed: C-Cl in CC(C)c1n[nH]c(CF)c1Cl 427.9, H-Cl in hydrogen chloride (Cl) 431.1
ΔH = 744.5 - 859.0 = -114.5 kJ/mol